Calculated bond lengths and angles (isolated molecules, atoms numbered as in the SMILES, hydrogens last)

CC(=O)N[C@H]1C[C@@H](S)C[C@@]1(Cl)OC(F)(F)F

bond: length (Å)
C1-C2: 1.508
C2=O3: 1.220
C2-N4: 1.360
N4-C5: 1.449
C5-C6: 1.542
C6-C7: 1.546
C7-S8: 1.807
C7-C9: 1.529
C9-C10: 1.514
C10-Cl11: 1.799
C10-O12: 1.412
O12-C13: 1.349
C13-F14: 1.325
C13-F15: 1.339
C13-F16: 1.324
C10-C5: 1.559
C1-H17: 1.087
C1-H18: 1.087
C1-H19: 1.088
N4-H20: 1.003
C5-H21: 1.085
C6-H22: 1.088
C6-H23: 1.085
C7-H24: 1.089
S8-H25: 1.340
C9-H26: 1.088
C9-H27: 1.086

angle: value (degrees)
C1-C2-O3: 121.6
C1-C2-N4: 115.2
O3-C2-N4: 123.1
C2-N4-C5: 126.4
N4-C5-C6: 114.3
N4-C5-C10: 113.3
C6-C5-C10: 103.7
C5-C6-C7: 107.4
C6-C7-S8: 114.7
C6-C7-C9: 105.9
S8-C7-C9: 113.8
C7-C9-C10: 103.5
C9-C10-Cl11: 108.9
C9-C10-O12: 108.2

CC(=O)N[C@H]1C[C@H]([N+](=O)[O-])[C@H](NO)[C@H]1F

bond: length (Å)
C1-C2: 1.507
C2=O3: 1.220
C2-N4: 1.361
N4-C5: 1.448
C5-C6: 1.546
C6-C7: 1.523
C7-N8: 1.504
N8=O9: 1.221
N8-O10: 1.223
C7-C11: 1.532
C11-N12: 1.448
N12-O13: 1.436
C11-C14: 1.522
C14-F15: 1.383
C14-C5: 1.553
C1-H16: 1.089
C1-H17: 1.088
C1-H18: 1.086
N4-H19: 1.003
C5-H20: 1.086
C6-H21: 1.086
C6-H22: 1.086
C7-H23: 1.084
C11-H24: 1.092
N12-H25: 1.014
O13-H26: 0.961
C14-H27: 1.087

angle: value (degrees)
C1-C2-O3: 122.0
C1-C2-N4: 115.5
O3-C2-N4: 122.5
C2-N4-C5: 123.5
N4-C5-C6: 113.3
N4-C5-C14: 113.8
C6-C5-C14: 105.4
C5-C6-C7: 106.4
C6-C7-N8: 110.5
C6-C7-C11: 103.9
N8-C7-C11: 110.0
C7-N8-O9: 117.3
C7-N8-O10: 117.6
O9-N8-O10: 125.1

CC(=O)N[C@H]1C[C@H]([N+](=O)[O-])[C@H](NO)[C@@H]1F

bond: length (Å)
C1-C2: 1.506
C2=O3: 1.223
C2-N4: 1.356
N4-C5: 1.451
C5-C6: 1.547
C6-C7: 1.525
C7-N8: 1.500
N8=O9: 1.223
N8-O10: 1.218
C7-C11: 1.537
C11-N12: 1.451
N12-O13: 1.436
C11-C14: 1.532
C14-F15: 1.385
C14-C5: 1.533
C1-H16: 1.086
C1-H17: 1.088
C1-H18: 1.089
N4-H19: 1.003
C5-H20: 1.086
C6-H21: 1.085
C6-H22: 1.086
C7-H23: 1.085
C11-H24: 1.090
N12-H25: 1.014
O13-H26: 0.963
C14-H27: 1.088

angle: value (degrees)
C1-C2-O3: 122.4
C1-C2-N4: 116.2
O3-C2-N4: 121.4
C2-N4-C5: 121.7
N4-C5-C6: 113.8
N4-C5-C14: 112.7
C6-C5-C14: 106.0
C5-C6-C7: 105.1
C6-C7-N8: 115.0
C6-C7-C11: 107.0
N8-C7-C11: 109.3
C7-N8-O9: 119.0
C7-N8-O10: 116.1
O9-N8-O10: 124.9

CC(=O)N[C@@H]1C[C@H]([N+](=O)[O-])C1

bond: length (Å)
C1-C2: 1.508
C2=O3: 1.216
C2-N4: 1.366
N4-C5: 1.431
C5-C6: 1.546
C6-C7: 1.536
C7-N8: 1.490
N8=O9: 1.221
N8-O10: 1.222
C7-C11: 1.537
C11-C5: 1.544
C1-H12: 1.086
C1-H13: 1.089
C1-H14: 1.088
N4-H15: 1.004
C5-H16: 1.086
C6-H17: 1.089
C6-H18: 1.086
C7-H19: 1.083
C11-H20: 1.086
C11-H21: 1.089

angle: value (degrees)
C1-C2-O3: 122.3
C1-C2-N4: 115.1
O3-C2-N4: 122.5
C2-N4-C5: 122.6
N4-C5-C6: 118.7
N4-C5-C11: 118.0
C6-C5-C11: 88.5
C5-C6-C7: 87.6
C6-C7-N8: 115.7
C6-C7-C11: 89.2
N8-C7-C11: 115.5
C7-N8-O9: 117.5
C7-N8-O10: 117.3
O9-N8-O10: 125.2

CC(=O)N[C@@H]1C[C@@H]([N+](=O)[O-])C1

bond: length (Å)
C1-C2: 1.508
C2=O3: 1.220
C2-N4: 1.360
N4-C5: 1.442
C5-C6: 1.547
C6-C7: 1.542
C7-N8: 1.491
N8=O9: 1.220
N8-O10: 1.225
C7-C11: 1.543
C11-C5: 1.547
C1-H12: 1.088
C1-H13: 1.086
C1-H14: 1.088
N4-H15: 1.003
C5-H16: 1.085
C6-H17: 1.086
C6-H18: 1.085
C7-H19: 1.082
C11-H20: 1.085
C11-H21: 1.087

angle: value (degrees)
C1-C2-O3: 122.0
C1-C2-N4: 115.7
O3-C2-N4: 122.4
C2-N4-C5: 123.7
N4-C5-C6: 118.9
N4-C5-C11: 119.1
C6-C5-C11: 89.1
C5-C6-C7: 89.0
C6-C7-N8: 111.8
C6-C7-C11: 89.5
N8-C7-C11: 111.6
C7-N8-O9: 117.7
C7-N8-O10: 117.4
O9-N8-O10: 124.9